A relaxed molecule: calculated positions (Å); atoms in the order of the SMILES, hydrogens last

Positions:
C1 2.308 -0.437 -1.716
C2 1.314 -0.046 -0.907
C3 0.246 -0.934 -0.494
C4 -0.787 -0.618 0.315
C5 -1.021 0.676 0.923
C6 -2.073 0.891 1.720
Cl7 -2.384 2.412 2.460
H8 2.350 -1.449 -2.098
H9 3.095 0.242 -2.011
H10 1.306 0.974 -0.545
H11 0.295 -1.945 -0.879
H12 -1.514 -1.389 0.541
H13 -0.335 1.491 0.735
H14 -2.802 0.132 1.959

SMILES: C=C/C=C\C=C\Cl